Tautomeric equilibria, calculated (isolated molecules, 298.15 K, machine-learned potential, ±0.5 kcal/mol):

| tautomer A | tautomer B | ΔH (A to B) (kcal/mol) | ΔG (A to B) (kcal/mol) | B at equilibrium (%) |
| --- | --- | --- | --- | --- |
| C=C(O)ON1CC(CC)CC1=O | CCC1CC(=O)N(OC(C)=O)C1 | -21.3 | -22.3 | >99 |
| CCC1C=C(O)N(OC(C)=O)C1 | CCC1CC(=O)N(OC(C)=O)C1 | -18.5 | -18.8 | >99 |
| C=C(O)ON1CC(CC)C=C1O | CCC1CC(=O)N(OC(C)=O)C1 | -43.1 | -43.8 | >99 |